Reaction enthalpies from bond strengths, calculated (gas phase, 298.15 K, bond dissociation enthalpies in kcal/mol, ±0.5 kcal/mol):

N#CCOCBr + CCl -> COCC#N + ClCBr; broken O-C in N#CCOCBr 88.4, C-Cl in CCl 83.6; formed O-C in COCC#N 86.4, C-Cl in ClCBr 79.5; ΔH 172.0 - 165.9 = 6.1 kcal/mol